## Conformers of F/C=C/[C@H]1C[C@H]1C(F)(F)F (computed, gas phase, atoms numbered as in the SMILES, hydrogens last, from a machine-learned potential, ±0.1 kcal/mol)

| conformer | shape | relative energy (kcal/mol) |
| --- | --- | --- |
| 1 | C2-C3-C4-C5 34°; C5-C6-C7-F8 -95° | 0.00 |
| 2 | C2-C3-C4-C5 -148°; C5-C6-C7-F8 -94° | 1.12 |